Reaction enthalpies from bond strengths (computed, gas phase, 298.15 K, bond dissociation enthalpies in kJ/mol, ±2 kJ/mol)

O=NOc1ccco1 + C → CON=O + c1ccoc1: ΔH 28.2 kJ/mol
  broken: O-C in O=NOc1ccco1 333.4, C-H in C 438.0
  formed: O-C in CON=O 241.5, C-H in c1ccoc1 501.7

O=CCCCc1ccncc1 + Cl → O=CCCCCl + c1ccncc1: ΔH 36.2 kJ/mol
  broken: C-C in O=CCCCc1ccncc1 431.9, Cl-H in Cl 431.1
  formed: C-Cl in O=CCCCCl 358.6, C-H in c1ccncc1 468.2

OC1CSCS1 + CCl → C + OC1SCSC1Cl: ΔH -17.6 kJ/mol
  broken: H-C in OC1CSCS1 391.5, C-Cl in CCl 349.7
  formed: H-C in C 438.0, C-Cl in OC1SCSC1Cl 320.8